Computed torsional energies of C[C@@H](Cl)c1ccc(N)cc1 (isolated molecules, the rest relaxed at each angle, atoms numbered as in the SMILES, hydrogens last, ±0.004 eV)

C1-C2-C4-C5 angle (degrees)  relative energy (eV)
0                            0.041
30                           0.084
60                           0.067
90                           0.021
120                          0.000
150                          0.016
180                          0.039
210                          0.086
240                          0.067
270                          0.029
300                          0.004
330                          0.022